Conformers, calculated (gas phase, atoms numbered as in the SMILES, hydrogens last, ±0.4 kJ/mol)

C#Cc1ccc(P(C)C)c2c1[C@H](OCC)[C@H](S(N)(=O)=O)O2

| conformer | shape | energy above the lowest (kJ/mol) |
| --- | --- | --- |
| 1 | C5-C6-P7-C8 -17°; C11-C12-O13-C14 135°; C12-O13-C14-C15 174°; C12-C16-S17-N18 -63°; C16-S17-N18-H38 -74°; hydrogen bond N18-H···O13 2.12 Å | 0.00 |
| 2 | C5-C6-P7-C8 -130°; C11-C12-O13-C14 144°; C12-O13-C14-C15 178°; C12-C16-S17-N18 -54°; C16-S17-N18-H38 86° | 4.95 |
| 3 | C5-C6-P7-C8 120°; C11-C12-O13-C14 145°; C12-O13-C14-C15 176°; C12-C16-S17-N18 -53°; C16-S17-N18-H38 -140°; hydrogen bond N18-H···O13 2.26 Å | 5.58 |
| 4 | C5-C6-P7-C8 -18°; C11-C12-O13-C14 142°; C12-O13-C14-C15 176°; C12-C16-S17-N18 -56°; C16-S17-N18-H38 -135° | 9.23 |
| 5 | C5-C6-P7-C8 127°; C11-C12-O13-C14 128°; C12-O13-C14-C15 71°; C12-C16-S17-N18 -47°; C16-S17-N18-H38 -74°; hydrogen bond N18-H···O13 2.14 Å | 10.36 |

C#Cc1ccc(P(C)C)c2c1[C@H](OCC)[C@@H](S(N)(=O)=O)O2

| conformer | shape | energy above the lowest (kJ/mol) |
| --- | --- | --- |
| 1 | C5-C6-P7-C8 114°; C11-C12-O13-C14 163°; C12-O13-C14-C15 178°; C12-C16-S17-N18 168°; C16-S17-N18-H38 70° | 0.00 |
| 2 | C5-C6-P7-C8 -130°; C11-C12-O13-C14 164°; C12-O13-C14-C15 178°; C12-C16-S17-N18 177°; C16-S17-N18-H38 121° | 0.94 |
| 3 | C5-C6-P7-C8 -18°; C11-C12-O13-C14 164°; C12-O13-C14-C15 -179°; C12-C16-S17-N18 58°; C16-S17-N18-H38 110° | 1.96 |
| 4 | C5-C6-P7-C8 -127°; C11-C12-O13-C14 165°; C12-O13-C14-C15 -79°; C12-C16-S17-N18 59°; C16-S17-N18-H38 109° | 3.53 |
| 5 | C5-C6-P7-C8 -109°; C11-C12-O13-C14 163°; C12-O13-C14-C15 -82°; C12-C16-S17-N18 176°; C16-S17-N18-H38 70° | 4.90 |

FCC1C=CC=CC=C1

| conformer | shape | energy above the lowest (kJ/mol) |
| --- | --- | --- |
| 1 | F1-C2-C3-C4 -61° | 0.00 |
| 2 | F1-C2-C3-C4 -174° | 4.53 |
| 3 | F1-C2-C3-C4 -64° | 16.48 |